A distorted molecule, calculated forces (eV/Å, ±0.009) and positions (Å). Atoms in the order of the SMILES, hydrogens last

C[S@@](=O)C[C@@H](O)CCO:

Energy above the relaxed shape: 0.25 eV

21
forces, positions
C -0.61 -0.50 0.66 -2.27 -1.13 2.48
S 0.40 0.47 -0.57 -2.01 -1.05 0.73
O -0.16 -0.06 -0.02 -2.69 0.20 0.25
C -0.68 -0.69 1.21 -0.24 -0.60 0.74
C 0.63 -1.30 -0.30 0.15 -0.03 -0.60
O -2.26 1.09 0.11 -0.33 1.25 -0.76
C 0.83 -1.26 -1.49 1.65 0.07 -0.68
C 1.83 -0.46 0.91 2.09 0.74 -2.00
O 0.74 0.18 -0.44 1.92 2.13 -1.96
H -0.09 -0.17 0.01 -2.03 -0.16 2.91
H 0.95 0.33 -0.15 -3.34 -1.40 2.65
H -0.23 0.33 -0.11 -1.62 -1.93 2.88
H -0.03 -0.28 -0.53 -0.09 0.13 1.56
H 0.05 0.39 -0.25 0.27 -1.54 1.00
H 0.06 0.46 0.61 -0.19 -0.72 -1.42
H 1.43 -0.13 -0.24 -1.32 1.24 -0.58
H 0.16 0.55 0.79 2.07 0.63 0.12
H -0.61 0.79 -0.02 2.13 -0.96 -0.64
H -1.40 0.10 -0.06 3.21 0.57 -2.12
H -0.13 -0.09 -0.37 1.57 0.27 -2.83
H -0.88 0.23 0.26 1.02 2.27 -1.71